## Computed bonds broken and formed (gas phase, 298.15 K, bond dissociation enthalpies in kJ/mol, ±2 kJ/mol)

CC1CCCC1NO + methane (C) -> ethane (CC) + ONC1CCCC1
Broken: C-C in CC1CCCC1NO 364.9, C-H in methane (C) 438.0
Formed: C-C in ethane (CC) 376.5, C-H in ONC1CCCC1 409.6
ΔH = 802.9 - 786.1 = 16.8 kJ/mol

CC(C)C(=O)C=CCO + bromine (BrBr) -> CC(C)Br + O=C(Br)C=CCO
Broken: C-C in CC(C)C(=O)C=CCO 341.3, Br-Br in bromine (BrBr) 192.5
Formed: C-Br in CC(C)Br 297.8, C-Br in O=C(Br)C=CCO 289.0
ΔH = 533.8 - 586.8 = -53.0 kJ/mol